Geometry and vibrations, computed (isolated molecules, Å, at the energy minimum)

O=C(Nc1cccc2scnc12)c1ccnnn1, C11H7N5OS:

Vibrational wavenumbers, cm⁻¹: 33, 41, 66, 79, 147, 184, 190, 201, 228, 286, 318, 335, 390, 438, 462, 488, 540, 546, 574, 593, 647, 683, 694, 723, 756, 760, 767, 790, 817, 818, 847, 880, 894, 914, 916, 941, 977, 990, 1019, 1020, 1081, 1086, 1142, 1173, 1181, 1214, 1229, 1283, 1310, 1321, 1334, 1370, 1426, 1442, 1499, 1510, 1570, 1581, 1618, 1622, 1649, 1747, 3195, 3203, 3214, 3224, 3230, 3254, 3518
Zero-point energy: 109.0 kcal/mol
Entropy at 298.15 K (vibrations below 60 cm^-1 counted as 60): 495.3 J/(mol K)
Rotational constants (GHz): 0.931, 0.198, 0.163

25
O=C(Nc1cccc2scnc12)c1ccnnn1
N 1.456 1.690 -1.409
N -0.234 -0.020 -0.005
O -1.069 -1.643 1.388
C 1.753 -1.052 1.047
H -5.855 -0.984 0.483
C -3.700 -1.009 0.647
C -2.598 -0.347 0.139
C 1.142 -0.143 0.198
C 3.969 -0.211 0.453
C 1.953 0.743 -0.534
H 2.296 3.147 -2.651
H 5.043 -0.244 0.557
H 3.601 -1.788 1.836
N -3.912 1.034 -1.154
H 1.149 -1.739 1.615
C -4.913 -0.557 0.171
N -2.716 0.649 -0.740
H -0.530 0.697 -0.659
N -5.007 0.446 -0.711
C 3.345 0.700 -0.403
C 2.436 2.352 -1.934
S 4.035 1.906 -1.433
H -3.587 -1.813 1.357
C 3.153 -1.071 1.164
C -1.214 -0.744 0.578

CC(C)C[C@@H](CO)CCO, C8H18O2:

Vibrational wavenumbers, cm⁻¹: 44, 59, 84, 132, 178, 214, 231, 242, 251, 272, 308, 328, 366, 391, 440, 448, 511, 640, 697, 775, 838, 845, 903, 914, 933, 967, 977, 1006, 1012, 1045, 1070, 1118, 1121, 1138, 1175, 1201, 1212, 1234, 1260, 1301, 1309, 1363, 1367, 1382, 1384, 1398, 1403, 1406, 1417, 1424, 1428, 1463, 1473, 1481, 1495, 1501, 1510, 1514, 1517, 1519, 2988, 3001, 3003, 3020, 3023, 3025, 3040, 3042, 3055, 3075, 3084, 3094, 3101, 3109, 3111, 3123, 3710, 3843
Zero-point energy: 161.7 kcal/mol
Entropy at 298.15 K (vibrations below 60 cm^-1 counted as 60): 451.5 J/(mol K)
Rotational constants (GHz): 2.099, 0.695, 0.670

28
CC(C)C[C@@H](CO)CCO
H -0.748 2.528 -0.440
H 2.614 0.618 0.503
H 0.617 -0.369 1.596
C -0.702 -0.226 -0.087
H 2.057 -0.909 -0.164
H 1.084 1.965 1.931
H -1.604 -0.130 0.529
C -0.437 -2.665 0.552
H 1.795 3.551 0.172
C 1.804 0.146 -0.065
H -0.444 -3.687 0.173
C -0.009 2.811 0.305
H -2.743 -1.940 -0.784
H -1.965 -1.313 -2.239
H -0.394 3.681 0.840
C 0.496 0.276 0.719
H 0.497 -2.521 1.094
H 1.649 1.612 -1.307
H -1.790 -3.015 -1.808
H -1.258 -2.570 1.268
C 0.243 1.680 1.289
C -1.846 -2.004 -1.405
H 0.261 -1.738 -1.248
H -0.632 1.626 1.943
O 1.152 3.189 -0.440
O 1.748 0.654 -1.382
C -0.606 -1.667 -0.587
H -0.840 0.419 -0.956

CO[C@@]1(C(C)(C)C/C(Cl)=N/c2cccnn2)CC[C@@H](C#CO)S1, C16H20ClN3O2S:

Vibrational wavenumbers, cm⁻¹: 15, 23, 32, 44, 49, 56, 72, 81, 111, 114, 143, 168, 181, 197, 206, 221, 235, 238, 256, 271, 282, 310, 321, 340, 353, 370, 377, 385, 402, 412, 440, 448, 467, 475, 498, 506, 537, 561, 612, 624, 630, 648, 696, 703, 761, 788, 815, 837, 861, 871, 918, 941, 943, 946, 963, 992, 998, 1006, 1018, 1027, 1043, 1062, 1081, 1094, 1111, 1117, 1140, 1172, 1182, 1184, 1202, 1208, 1222, 1229, 1239, 1241, 1246, 1269, 1290, 1302, 1323, 1330, 1353, 1361, 1388, 1403, 1412, 1422, 1463, 1467, 1471, 1483, 1492, 1495, 1500, 1505, 1512, 1514, 1525, 1593, 1626, 1724, 2367, 3025, 3037, 3039, 3040, 3048, 3060, 3068, 3099, 3103, 3104, 3108, 3112, 3124, 3132, 3160, 3172, 3194, 3206, 3218, 3817
Zero-point energy: 214.5 kcal/mol
Entropy at 298.15 K (vibrations below 60 cm^-1 counted as 60): 683.7 J/(mol K)
Rotational constants (GHz): 0.413, 0.123, 0.106

43
CO[C@@]1(C(C)(C)C/C(Cl)=N/c2cccnn2)CC[C@@H](C#CO)S1
H -1.161 2.668 1.741
C 3.329 3.347 -0.485
C 2.109 2.790 0.082
C -1.871 -1.134 0.423
C -1.464 1.423 -0.043
C 2.277 1.422 0.738
N -1.145 -1.919 1.090
C -2.226 1.598 -1.358
H -1.846 2.475 -1.884
H 1.864 0.046 -2.007
H 1.659 -1.105 -0.650
C 0.029 1.111 -0.336
H 2.862 0.786 0.075
H -2.128 0.737 -2.008
C -1.349 -5.561 1.053
H 1.697 3.496 0.806
S 0.852 2.520 -1.220
C 4.332 3.797 -0.972
H 5.629 3.969 -2.302
H 0.853 -0.183 1.183
C -2.072 0.294 0.830
N 0.135 -4.746 -0.646
H -3.284 1.764 -1.150
C 0.871 0.878 0.936
C -1.642 2.711 0.764
C 1.183 -0.655 -1.522
H -1.663 0.366 1.837
H -3.147 0.474 0.892
H -0.207 -6.732 -0.369
H 0.913 -1.454 -2.204
C -0.461 -5.746 -0.009
H 2.814 1.514 1.682
O 5.438 4.337 -1.434
Cl -2.832 -1.682 -0.940
H 0.409 1.409 1.767
H -1.242 3.561 0.216
H -2.272 -4.022 2.255
O -0.032 -0.013 -1.181
C -1.608 -4.270 1.440
H -2.706 2.882 0.932
C -0.968 -3.258 0.716
H -1.804 -6.407 1.546
N -0.122 -3.487 -0.282

CO[C@@]1(C(C)(C)C/C(Cl)=N/c2cccnn2)CC[C@H](C#CO)S1, C16H20ClN3O2S:

Vibrational wavenumbers, cm⁻¹: 23, 44, 52, 69, 71, 84, 86, 111, 120, 149, 160, 180, 198, 213, 216, 237, 251, 280, 287, 307, 318, 330, 347, 372, 383, 387, 392, 408, 423, 448, 461, 470, 478, 485, 516, 543, 571, 583, 612, 638, 646, 680, 718, 736, 759, 769, 816, 834, 847, 869, 919, 928, 941, 948, 963, 983, 984, 1007, 1024, 1035, 1046, 1072, 1075, 1078, 1114, 1123, 1134, 1179, 1184, 1190, 1192, 1204, 1213, 1222, 1240, 1254, 1259, 1284, 1299, 1316, 1331, 1350, 1356, 1385, 1404, 1411, 1426, 1440, 1465, 1469, 1473, 1482, 1493, 1494, 1506, 1508, 1510, 1520, 1528, 1599, 1624, 1739, 2344, 3020, 3039, 3042, 3046, 3050, 3062, 3070, 3089, 3109, 3110, 3116, 3136, 3137, 3138, 3143, 3144, 3201, 3212, 3222, 3314
Zero-point energy: 215.4 kcal/mol
Entropy at 298.15 K (vibrations below 60 cm^-1 counted as 60): 655.1 J/(mol K)
Rotational constants (GHz): 0.342, 0.193, 0.151

43
CO[C@@]1(C(C)(C)C/C(Cl)=N/c2cccnn2)CC[C@H](C#CO)S1
O 1.645 -2.580 -0.619
H 2.105 -4.342 0.221
C -0.552 3.864 3.607
H 2.811 -0.636 0.391
H 0.201 0.443 -2.847
H -0.306 4.487 4.454
C -0.017 2.543 1.724
H 0.446 -3.800 0.556
H -2.356 -2.625 -0.093
H -2.699 3.917 3.924
H -1.729 -0.428 -2.077
C -1.882 3.555 3.317
S -0.441 -1.330 0.547
H 3.284 -1.361 -1.914
C 1.491 0.918 1.009
C 2.528 -0.698 -2.326
H -3.662 1.905 1.611
N 0.848 1.975 0.789
C 2.264 0.191 -0.056
H 1.160 1.660 -2.011
C -0.321 -2.078 -2.023
O -4.286 1.272 1.182
H -0.268 1.000 -1.227
N -2.230 2.803 2.282
C 0.573 0.753 -1.870
Cl 1.621 0.219 2.631
C 0.419 3.338 2.789
H 2.081 -1.189 -3.189
H -2.459 -1.994 -2.402
C 1.463 -0.337 -1.279
C -1.704 -1.479 -1.807
C 1.227 -3.865 -0.204
H 3.009 0.215 -2.676
H 1.473 3.509 2.949
C -3.598 0.291 0.670
C -2.036 -1.606 -0.317
H 0.872 -4.469 -1.041
C 0.647 -1.617 -0.914
C -2.997 -0.635 0.186
H 2.992 0.908 -0.441
H 0.077 -1.838 -3.008
H -0.395 -3.164 -1.966
N -1.300 2.307 1.469

CO[C@@]1(C(C)(C)C/C(Cl)=N\c2cccnn2)CC[C@H](C#CO)S1, C16H20ClN3O2S:

Vibrational wavenumbers, cm⁻¹: 28, 38, 49, 66, 82, 85, 103, 110, 122, 132, 161, 176, 198, 207, 214, 233, 248, 270, 281, 310, 314, 326, 333, 361, 368, 388, 394, 408, 413, 437, 453, 461, 472, 486, 522, 554, 574, 587, 626, 646, 677, 689, 740, 760, 768, 822, 826, 837, 849, 865, 922, 927, 938, 952, 958, 978, 1001, 1010, 1022, 1034, 1046, 1060, 1076, 1088, 1123, 1127, 1137, 1178, 1180, 1185, 1203, 1209, 1224, 1229, 1251, 1255, 1264, 1284, 1288, 1317, 1331, 1340, 1356, 1384, 1400, 1416, 1422, 1435, 1466, 1468, 1483, 1490, 1493, 1502, 1510, 1513, 1515, 1520, 1524, 1597, 1632, 1715, 2342, 3020, 3035, 3052, 3055, 3059, 3065, 3074, 3089, 3106, 3112, 3122, 3128, 3132, 3138, 3138, 3151, 3200, 3209, 3213, 3224
Zero-point energy: 215.5 kcal/mol
Entropy at 298.15 K (vibrations below 60 cm^-1 counted as 60): 655.4 J/(mol K)
Rotational constants (GHz): 0.259, 0.227, 0.157

43
CO[C@@]1(C(C)(C)C/C(Cl)=N\c2cccnn2)CC[C@H](C#CO)S1
H -3.005 -1.396 1.220
H -3.740 0.598 0.104
C 2.443 3.461 -0.132
H 2.192 -2.024 -0.561
S -0.404 0.379 1.549
C 2.183 1.288 -1.629
C -1.470 -2.195 2.989
H 4.222 2.585 0.720
C -1.311 3.603 0.199
C -0.056 -0.616 -1.466
H -2.522 -2.458 2.863
H -0.278 -3.766 0.005
H 2.466 4.372 0.448
H 1.822 -0.707 0.559
C 1.502 -1.691 0.215
C 1.083 -0.594 -2.441
H -2.582 1.243 2.104
Cl 1.046 -1.832 -3.670
N 1.437 3.357 -0.985
C -2.668 0.399 0.109
H -0.103 0.380 -1.029
C 3.411 2.464 0.017
H 0.004 4.396 -0.788
C 3.288 1.346 -0.765
H -1.012 -2.911 3.665
H -1.270 -3.092 -1.294
H 3.991 0.527 -0.736
H 0.437 -3.394 -1.565
C -0.287 -3.064 -0.824
C 0.072 -1.660 -0.326
C -1.987 1.244 1.191
C -2.372 -1.063 0.398
C -0.904 -1.251 0.830
H -0.974 -0.793 -2.027
H -1.391 -1.194 3.415
O -0.751 -2.291 1.776
C -1.687 2.598 0.750
N 1.290 2.265 -1.738
H 1.567 -2.386 1.049
H -2.278 0.704 -0.859
O -0.862 4.674 -0.388
H -2.603 -1.702 -0.454
N 2.064 0.199 -2.496

C[C@@H](CN)[C@@H](c1cc(Cl)nc(/C=N\[C@H]2CC[C@H](Cl)CC2)c1)P(C)C, C18H28Cl2N3P:

Vibrational wavenumbers, cm⁻¹: 8, 28, 34, 50, 52, 58, 63, 96, 96, 110, 132, 142, 156, 183, 189, 193, 211, 217, 222, 236, 249, 252, 259, 265, 297, 305, 324, 342, 352, 356, 377, 398, 430, 443, 450, 476, 529, 552, 565, 605, 621, 659, 682, 684, 726, 729, 734, 755, 765, 783, 826, 842, 843, 858, 874, 879, 884, 896, 906, 914, 923, 928, 945, 949, 960, 969, 984, 989, 1008, 1032, 1034, 1056, 1058, 1092, 1100, 1111, 1137, 1148, 1168, 1172, 1196, 1200, 1209, 1223, 1229, 1256, 1287, 1295, 1308, 1310, 1316, 1329, 1332, 1338, 1357, 1364, 1368, 1370, 1376, 1392, 1397, 1404, 1408, 1413, 1426, 1442, 1463, 1470, 1472, 1473, 1478, 1481, 1484, 1486, 1496, 1498, 1508, 1511, 1587, 1628, 1663, 1688, 2997, 3023, 3027, 3030, 3035, 3038, 3038, 3042, 3046, 3051, 3070, 3075, 3079, 3089, 3096, 3100, 3106, 3108, 3114, 3116, 3118, 3122, 3122, 3123, 3179, 3221, 3498, 3592
Zero-point energy: 276.1 kcal/mol
Entropy at 298.15 K (vibrations below 60 cm^-1 counted as 60): 723.9 J/(mol K)
Rotational constants (GHz): 0.411, 0.073, 0.071

52
C[C@@H](CN)[C@@H](c1cc(Cl)nc(/C=N\[C@H]2CC[C@H](Cl)CC2)c1)P(C)C
H -0.133 -5.249 2.707
N 0.401 1.333 0.543
C -1.106 -4.745 2.709
H -0.493 4.219 -4.053
H -1.275 -1.199 -0.901
H -3.011 -2.841 2.310
H -2.439 -2.683 3.972
C -0.759 5.290 -1.513
H 2.216 4.274 -2.655
P 0.888 -3.963 0.470
H -1.720 0.797 -1.992
H -0.814 6.502 -3.296
C -0.485 -2.856 1.114
H 2.184 -3.669 -1.530
C -2.186 -2.493 2.930
C 1.297 3.770 -2.961
H -0.111 -2.947 3.237
N -0.510 2.387 -2.150
C -0.189 -1.396 0.948
C -0.877 1.328 -1.549
H 1.635 -2.083 -0.956
C 0.825 0.668 1.596
C 1.346 -3.124 -1.095
H -2.446 -6.129 2.020
C 0.155 4.305 -0.792
H -1.552 -4.917 3.689
C -0.658 -0.697 -0.167
H -1.673 4.779 -1.826
Cl 1.248 6.954 -2.319
H 1.357 2.576 -1.168
H 0.517 -3.173 -1.801
C -0.909 -3.235 2.546
H -2.083 -1.416 2.799
C 2.320 -3.466 1.503
H 1.577 2.962 -3.638
H -1.480 -5.527 0.866
H 0.960 -1.118 2.767
C 0.635 3.183 -1.715
H 2.160 -3.763 2.540
H -0.352 3.871 0.068
C 0.576 -0.676 1.861
H 0.897 5.191 -4.543
N -2.012 -5.279 1.692
Cl 1.770 1.566 2.741
H -1.329 -3.099 0.460
H -1.045 6.103 -0.846
C -0.118 5.855 -2.769
C 0.386 4.753 -3.686
H 2.525 -2.396 1.459
H 3.195 -4.003 1.137
H 1.035 4.832 -0.418
C -0.340 0.645 -0.344